**Reaction thermochemistry, calculated (gas phase, 298.15 K, ±0.8 kcal/mol)**

reaction: ΔH (kcal/mol); Gibbs energy of reaction (kcal/mol)
- c1ccc2[nH]cnc2c1 + nitric acid (O[N+](=O)[O-]) → O=[N+]([O-])c1cccc2nc[nH]c12 + water (O): -33.4; -31.8
- c1nc2ccc(C3CC3)cc2[nH]1 + chlorine (ClCl) → Clc1cc(C2CC2)cc2[nH]cnc12 + hydrogen chloride (Cl): -28.5; -28.0
- Brc1ccc2ccc(C3CC3)nc2c1 + hydrogen ([H][H]) → CC(C)c1ccc2ccc(Br)cc2n1: -35.2; -27.3
- Brc1ccc2ccc(Cc3ccccc3)nc2c1 + methane (C) → Cc1ccc2ccc(Br)cc2n1 + toluene (Cc1ccccc1): 2.8; -1.3
- Brc1ccc2cccnc2c1 + hydrogen chloride (Cl) → Clc1ccc2cccnc2c1 + hydrogen bromide (Br): 1.1; 1.0
- C#Cc1ccc2ccc(-c3ccccc3)nc2c1 + nitric acid (O[N+](=O)[O-]) → C#Cc1ccc2ccc(-c3ccc([N+](=O)[O-])cc3)nc2c1 + water (O): -30.5; -28.9